## Calculated electron affinities of radicals (gas phase, 298.15 K, ±0.6 kcal/mol)

radical: anion, electron affinity (kcal/mol)
- CC(C)CCCCC[NH]: CC(C)CCCCC[NH-], 20.4
- [NH]C(=O)c1c[nH]c2cc(Br)ccc12: [NH-]C(=O)c1c[nH]c2cc(Br)ccc12, 70.5
- NC(=O)C1=C[N]c2cc(Br)ccc21: NC(=O)c1c[n-]c2cc(Br)ccc12, 74.7